Bonds broken and formed, computed (isolated molecules, 298.15 K, bond dissociation enthalpies in kJ/mol, ±3 kJ/mol)

Clc1cccc(Cc2ccccc2)n1 + Br → Brc1cccc(Cc2ccccc2)n1 + Cl
Broken: C-Cl in Clc1cccc(Cc2ccccc2)n1 389.5, Br-H in Br 364.7
Formed: C-Br in Brc1cccc(Cc2ccccc2)n1 325.6, Cl-H in Cl 431.1
ΔH = 754.2 - 756.7 = -2.5 kJ/mol

FC(F)(F)c1cccc(S)n1 + C → CSc1cccc(C(F)(F)F)n1 + [H][H]
Broken: S-H in FC(F)(F)c1cccc(S)n1 365.9, C-H in C 438.0
Formed: S-C in CSc1cccc(C(F)(F)F)n1 317.4, H-H in [H][H] 435.4
ΔH = 803.9 - 752.8 = 51.1 kJ/mol

Fc1cccc(-c2ccccc2)n1 + BrBr → Fc1cccc(Br)n1 + Brc1ccccc1
Broken: C-C in Fc1cccc(-c2ccccc2)n1 484.1, Br-Br in BrBr 192.5
Formed: C-Br in Fc1cccc(Br)n1 325.9, C-Br in Brc1ccccc1 343.3
ΔH = 676.6 - 669.2 = 7.4 kJ/mol